Conformers (calculated, isolated molecules, atoms numbered as in the SMILES, hydrogens last, from a machine-learned potential, ±0.4 kJ/mol)

CC(=O)NC(C)(C)CN(C)C

conformer	shape	ΔE (kJ/mol)
1	C1-C2-N4-C5 -169°; C2-N4-C5-C6 -61°; N4-C5-C8-N9 -51°; C5-C8-N9-C10 140°; hydrogen bond N4-H···N9 2.26 Å	0.00
2	C1-C2-N4-C5 172°; C2-N4-C5-C6 -177°; N4-C5-C8-N9 -57°; C5-C8-N9-C10 -113°	1.49
3	C1-C2-N4-C5 -177°; C2-N4-C5-C6 58°; N4-C5-C8-N9 179°; C5-C8-N9-C10 -110°	5.25
4	C1-C2-N4-C5 180°; C2-N4-C5-C6 61°; N4-C5-C8-N9 179°; C5-C8-N9-C10 -111°	9.50

Clc1ccc([C@@H]2CC[C@@H](Br)C2)cc1

conformer	shape	ΔE (kJ/mol)
1	C4-C5-C6-C7 54°	0.00
2	C4-C5-C6-C7 67°	4.49
3	C4-C5-C6-C7 -161°	6.88

Clc1ccc([C@@H]2CC[C@H](Br)C2)cc1

conformer	shape	ΔE (kJ/mol)
1	C4-C5-C6-C7 65°	0.00
2	C4-C5-C6-C7 -126°	4.01
3	C4-C5-C6-C7 170°	7.96
4	C4-C5-C6-C7 133°	8.98